Electron affinities of radicals (calculated, gas phase, 298.15 K, machine-learned potential, ±0.02 eV)

| radical | anion | electron affinity (eV) |
| --- | --- | --- |
| CC(C)c1c(C([O])C(C)O)c(OC(F)(F)F)cc2ccccc12 | CC(C)c1c(C([O-])C(C)O)c(OC(F)(F)F)cc2ccccc12 | 2.921 |
| CC(C)c1c(C(O)C(C)[O])c(OC(F)(F)F)cc2ccccc12 | CC(C)c1c(C(O)C(C)[O-])c(OC(F)(F)F)cc2ccccc12 | 3.051 |
| O=C1[CH]CCC1Br | O=C1[CH-]CCC1Br | 2.120 |
| O=C1CCC[C]1Br | O=C1CCC[C-]1Br | 1.999 |
| CN(C)c1ccc(C([O])=O)nc1 | CN(C)c1ccc(C(=O)[O-])nc1 | 3.322 |